Effects of one substituent (computed, isolated molecules, 298.15 K, machine-learned potential, ±1.9 kJ/mol):

**Bond dissociation enthalpy**

substituent: molecule; product; bond dissociation enthalpy (kJ/mol)
- carboxy: N=CCC(=O)O; N=[C]CC(=O)O + [H]; 409
- ethyl: CCCC=N; CCC[C]=N + [H]; 399
- methylsulfonyl: CS(=O)(=O)CC=N; CS(=O)(=O)C[C]=N + [H]; 409
- methylthio: CSCC=N; CSC[C]=N + [H]; 406
- acetyl: CC(=O)CC=N; CC(=O)C[C]=N + [H]; 401

- dimethylamino: CSc1ccc(N(C)C)[nH]1; CSC1=CC=C(N(C)C)[N]1 + [H]; 306
- H: CSc1ccc[nH]1; CSC1=CC=C[N]1 + [H]; 357
- vinyl: C=Cc1ccc(SC)[nH]1; C=CC1=CC=C(SC)[N]1 + [H]; 349
- nitro: CSc1ccc([N+](=O)[O-])[nH]1; CSC1=CC=C([N+](=O)[O-])[N]1 + [H]; 374
- carbamoyl: CSc1ccc(C(N)=O)[nH]1; CSC1=CC=C(C(N)=O)[N]1 + [H]; 362

**Proton affinity**

substituent: molecule; product; proton affinity (kJ/mol)
- methylthio: CSCC(N)CC=O; CSCC([NH3+])CC=O; 944
- cyano: N#CCC(N)CC=O; N#CCC([NH3+])CC=O; 900
- acetyl: CC(=O)CC(N)CC=O; CC(=O)CC([NH3+])CC=O; 962
- tert-butyl: CC(C)(C)CC(N)CC=O; CC(C)(C)CC([NH3+])CC=O; 955
- H: CC(N)CC=O; CC([NH3+])CC=O; 934